Proton affinities of CP(CNCCN)C1Cc2c[nH]c(Cl)c2C1B(O)O (calculated, gas phase, 298.15 K, ±3 kJ/mol)

| ion formed | atom | proton affinity (kJ/mol) |
| --- | --- | --- |
| C[PH+](CNCCN)C1Cc2c[nH]c(Cl)c2C1B(O)O | P | 998 |
| CP(C[NH2+]CCN)C1Cc2c[nH]c(Cl)c2C1B(O)O | N | 989 |
| CP(CNCC[NH3+])C1Cc2c[nH]c(Cl)c2C1B(O)O | N | 946 |